# Reaction energies, computed (gas phase, 298.15 K, machine-learned potential, ±0.03 eV)

{"reaction": "NC(=O)C1CCCC([N+](=O)[O-])C1 + C → CC1CCCC([N+](=O)[O-])C1 + NC=O", "type": "exchange of groups with methane", "delta_h_ev": 0.330}
{"reaction": "NC(=O)C1CCCC([N+](=O)[O-])C1 + ClCl → NC(=O)C1(Cl)CCCC([N+](=O)[O-])C1 + Cl", "type": "chlorination of a saturated carbon", "delta_h_ev": -1.334}
{"reaction": "NC(=O)C1CCCC([N+](=O)[O-])C1 + ClCl → NC(=O)C1CC(Cl)CC([N+](=O)[O-])C1 + Cl", "type": "chlorination of a saturated carbon", "delta_h_ev": -1.326}
{"reaction": "NC(=O)C1CCCC([N+](=O)[O-])C1 + O → N + O=C(O)C1CCCC([N+](=O)[O-])C1", "type": "hydrolysis of the C(=O)-N bond", "delta_h_ev": 0.061}
{"reaction": "NC(=O)C1CCCC([N+](=O)[O-])C1 + 3 [H][H] → NC(=O)C1CCCC(N)C1 + 2 O", "type": "reduction of the nitro group with hydrogen", "delta_h_ev": -4.436}
{"reaction": "CC(C)C1CC(C(N)=O)C(=O)O1 + O → CC(C)C1CC(C(=O)O)C(=O)O1 + N", "type": "hydrolysis of the C(=O)-N bond", "delta_h_ev": 0.180}
{"reaction": "CC(C)C1CC(C(N)=O)C(=O)O1 + C → CC1CC(C(C)C)OC1=O + NC=O", "type": "exchange of groups with methane", "delta_h_ev": 0.428}
{"reaction": "CC(C)C1CC(C(N)=O)C(=O)O1 + ClCl → CC(C)C1(Cl)CC(C(N)=O)C(=O)O1 + Cl", "type": "chlorination of a saturated carbon", "delta_h_ev": -1.400}
{"reaction": "CC(C)C1CC(C(N)=O)C(=O)O1 + ClCl → CC(CCl)C1CC(C(N)=O)C(=O)O1 + Cl", "type": "chlorination of a saturated carbon", "delta_h_ev": -1.211}
{"reaction": "CCC=Cc1cccc(F)c1 + C → CC + CC=Cc1cccc(F)c1", "type": "exchange of groups with methane", "delta_h_ev": 0.105}
{"reaction": "CCC=Cc1cccc(F)c1 + Cl → CCCC(Cl)c1cccc(F)c1", "type": "addition of hydrogen chloride to the C=C bond", "delta_h_ev": -0.513}
{"reaction": "CCC=Cc1cccc(F)c1 + O[N+](=O)[O-] → CCC=Cc1cc(F)cc([N+](=O)[O-])c1 + O", "type": "nitration of the aromatic ring with nitric acid", "delta_h_ev": -1.277}
{"reaction": "CCC=Cc1cccc(F)c1 + O[N+](=O)[O-] → CCC=Cc1ccc([N+](=O)[O-])c(F)c1 + O", "type": "nitration of the aromatic ring with nitric acid", "delta_h_ev": -1.032}
{"reaction": "CCC=Cc1cccc(F)c1 + BrBr → CCC(Br)C(Br)c1cccc(F)c1", "type": "addition of bromine to the C=C bond", "delta_h_ev": -1.128}
{"reaction": "CCC=Cc1cccc(F)c1 + ClCl → CCC=Cc1ccc(Cl)c(F)c1 + Cl", "type": "chlorination of the aromatic ring", "delta_h_ev": -1.161}
{"reaction": "CCC=Cc1cccc(F)c1 + Cl → CCC(Cl)Cc1cccc(F)c1", "type": "addition of hydrogen chloride to the C=C bond", "delta_h_ev": -0.600}
{"reaction": "CCC=Cc1cccc(F)c1 + O → CCCC(O)c1cccc(F)c1", "type": "addition of water to the C=C bond", "delta_h_ev": -0.327}
{"reaction": "CC(C)c1nccnc1C(=O)c1nnc[nH]1 + O → CC(C)c1nccnc1C(O)(O)c1nnc[nH]1", "type": "hydration of the carbonyl group", "delta_h_ev": -0.350}
{"reaction": "CC(C)c1nccnc1C(=O)c1nnc[nH]1 + O[N+](=O)[O-] → CC(C)c1ncc([N+](=O)[O-])nc1C(=O)c1nnc[nH]1 + O", "type": "nitration of the aromatic ring with nitric acid", "delta_h_ev": -1.152}
{"reaction": "CC(C)c1nccnc1C(=O)c1nnc[nH]1 + CO → COC(O)(c1nnc[nH]1)c1nccnc1C(C)C", "type": "addition of methanol to the carbonyl group", "delta_h_ev": -0.559}
{"reaction": "CC(C)c1nccnc1C(=O)c1nnc[nH]1 + ClCl → CC(C)c1nccnc1C(=O)c1nnc(Cl)[nH]1 + Cl", "type": "chlorination of the aromatic ring", "delta_h_ev": -1.103}
{"reaction": "CC(C)c1nccnc1C(=O)c1nnc[nH]1 + ClCl → CC(C)c1nc(Cl)cnc1C(=O)c1nnc[nH]1 + Cl", "type": "chlorination of the aromatic ring", "delta_h_ev": -1.311}
{"reaction": "CC(C)c1nccnc1C(=O)c1nnc[nH]1 + ClCl → CC(C)(Cl)c1nccnc1C(=O)c1nnc[nH]1 + Cl", "type": "chlorination of a saturated carbon", "delta_h_ev": -1.265}
{"reaction": "CC(C)c1nccnc1C(=O)c1nnc[nH]1 + C → CC(C)c1nccnc1C=O + Cc1nnc[nH]1", "type": "exchange of groups with methane", "delta_h_ev": 0.230}
{"reaction": "CC(C)c1nccnc1C(=O)c1nnc[nH]1 + NO → CC(C)c1nccnc1C(=NO)c1nnc[nH]1 + O", "type": "oxime formation", "delta_h_ev": -0.687}
{"reaction": "CN(C)C(C)(C)CN + ClCl → CN(CCl)C(C)(C)CN + Cl", "type": "chlorination of a saturated carbon", "delta_h_ev": -1.527}
{"reaction": "CN(C)C(C)(C)CN + C → CC + CC(CN)N(C)C", "type": "exchange of groups with methane", "delta_h_ev": 0.141}
{"reaction": "CN(C)C(C)(C)CN + ClCl → CN(C)C(C)(C)C(N)Cl + Cl", "type": "chlorination of a saturated carbon", "delta_h_ev": -1.424}
{"reaction": "C=Cc1nc(F)cs1 + C=CC=C → Fc1csc(C2CC=CCC2)n1", "type": "Diels-Alder reaction with 1,3-butadiene", "delta_h_ev": -1.668}
{"reaction": "C=Cc1nc(F)cs1 + ClCl → C=Cc1nc(F)c(Cl)s1 + Cl", "type": "chlorination of the aromatic ring", "delta_h_ev": -0.993}
{"reaction": "C=Cc1nc(F)cs1 + BrBr → Fc1csc(C(Br)CBr)n1", "type": "addition of bromine to the C=C bond", "delta_h_ev": -1.067}
{"reaction": "C=Cc1nc(F)cs1 + Cl → CC(Cl)c1nc(F)cs1", "type": "addition of hydrogen chloride to the C=C bond", "delta_h_ev": -0.580}
{"reaction": "C=Cc1nc(F)cs1 + O[N+](=O)[O-] → C=Cc1nc(F)c([N+](=O)[O-])s1 + O", "type": "nitration of the aromatic ring with nitric acid", "delta_h_ev": -0.914}
{"reaction": "C=Cc1nc(F)cs1 + Br → Fc1csc(CCBr)n1", "type": "addition of hydrogen bromide to the C=C bond", "delta_h_ev": -0.645}
{"reaction": "C=Cc1nc(F)cs1 + O → CC(O)c1nc(F)cs1", "type": "addition of water to the C=C bond", "delta_h_ev": -0.410}